Tautomeric equilibria (computed, gas phase, 298.15 K, ±0.3 to 0.8 kcal/mol)

| tautomer A | tautomer B | ΔH (A to B) (kcal/mol) | ΔG (A to B) (kcal/mol) |
| --- | --- | --- | --- |
| NNC(S)=NF | NNC(=S)NF | -4.4 | -4.6 |
| NN=C(S)NF | NNC(=S)NF | -7.9 | -7.9 |
| CC(O)=NCC(O)CCc1ccccc1 | CC(=O)NCC(O)CCc1ccccc1 | -13.8 | -12.8 |
| C=C(O)NCC(O)CCc1ccccc1 | CC(=O)NCC(O)CCc1ccccc1 | -27.0 | -26.6 |
| CC(O)=CSCCO | CC(=O)CSCCO | -6.5 | -6.4 |
| C=C(O)CSCCO | CC(=O)CSCCO | -11.1 | -10.9 |
| C=C(O)c1cn(C(=O)OC(CO)NC)c(C#N)n1 | CNC(CO)OC(=O)n1cc(C(C)=O)nc1C#N | -14.6 | -15.1 |
| CSC(N)=C(O)OCCc1ccccc1 | CSC(N)C(=O)OCCc1ccccc1 | -22.7 | -22.0 |
| CSC(=N)C(O)OCCc1ccccc1 | CSC(N)C(=O)OCCc1ccccc1 | -17.9 | -17.8 |
| CC(=O)OC(O)=CCC#N | CC(=O)OC(=O)CCC#N | -15.6 | -15.6 |
| C=C(O)OC(=O)CCC#N | CC(=O)OC(=O)CCC#N | -18.3 | -19.2 |
| C=C(O)OC(O)=CCC#N | CC(=O)OC(=O)CCC#N | -42.2 | -42.8 |
| C=C(O)N=CS(C)=O | CC(=O)N=CS(C)=O | -15.3 | -15.4 |
| CN(C=CP(C)C)C=C(O)O | CN(C=CP(C)C)CC(=O)O | -22.0 | -21.8 |
| NC=C(O)CN | NCC(=O)CN | -5.4 | -6.7 |
| N=CC(O)CN | NCC(=O)CN | -6.2 | -7.6 |
| [O-][N+](O)=C1C=CC(=NC=C2CCCCC2)N=C1 | O=[N+]([O-])c1ccc(N=CC2CCCCC2)nc1 | -21.8 | -21.7 |
| O=[N+]([O-])C1C=CC(=NC=C2CCCCC2)N=C1 | O=[N+]([O-])c1ccc(N=CC2CCCCC2)nc1 | -26.2 | -25.9 |
| O=[N+]([O-])c1ccc(=NC=C2CCCCC2)[nH]c1 | O=[N+]([O-])c1ccc(N=CC2CCCCC2)nc1 | -9.1 | -9.1 |
| O=[N+]([O-])c1ccc(NC=C2CCCCC2)nc1 | O=[N+]([O-])c1ccc(N=CC2CCCCC2)nc1 | 2.3 | 2.4 |
| C=CC=CC#CO | C=CC=CC=C=O | -31.3 | -30.2 |